**Calculated geometry (isolated molecules, Å, at the energy minimum)**

21
C7H11FO2
H -0.25 -2.78 -1.11
C 0.94 -1.94 0.43
H -1.65 1.83 -1.35
H -1.17 -2.16 0.27
O -0.82 2.87 0.24
H 0.79 1.33 1.46
C 0.99 -0.80 1.44
H 0.11 2.06 -1.43
H -0.93 3.72 -0.18
C 0.79 0.53 0.73
F 2.18 -0.80 2.11
O 1.85 -2.72 0.29
C -0.53 -0.61 -1.08
H 1.63 0.68 0.05
H 0.19 -0.96 2.17
C -0.52 0.53 -0.06
H 0.26 -0.45 -1.81
H -1.35 0.39 0.63
H -1.48 -0.62 -1.63
C -0.32 -1.96 -0.40
C -0.73 1.86 -0.75
SMILES: O=C1CC[C@H](CO)C[C@@H]1F

16
C6H10
C -0.14 -0.40 -0.60
C 0.14 0.40 0.60
H 0.77 2.28 1.40
H 0.18 0.48 2.71
H 0.13 -2.41 0.12
C -0.02 -0.11 1.83
C -0.60 -1.82 -0.43
H -0.35 -1.13 1.99
H -0.14 2.41 -0.11
H -0.76 -2.29 -1.40
H 0.35 1.13 -1.99
C 0.60 1.82 0.43
H 1.53 1.86 -0.14
H -0.18 -0.48 -2.71
C 0.02 0.11 -1.83
H -1.54 -1.86 0.13
SMILES: C=C(C)C(=C)C

30
C10H10N4O4S2
O 1.82 -0.81 2.32
H 3.67 5.39 0.89
C -1.73 -3.03 -1.03
O -3.26 0.20 -2.44
H -2.39 -3.77 -1.44
C 1.65 0.06 1.47
H -0.35 -4.44 -0.17
C 2.98 4.70 0.42
H 3.28 4.51 -0.61
C 0.01 -1.08 -0.01
O -3.73 -2.18 -3.04
H 1.98 5.13 0.40
S -3.44 -1.17 -2.08
C 0.29 -2.44 0.19
C -2.00 -1.67 -1.21
N 0.88 -0.03 0.37
H 0.84 0.81 -0.18
C 2.95 3.42 1.18
C 2.33 1.38 1.59
H -4.99 -0.32 -0.74
H 1.68 -2.24 1.47
N 2.18 2.37 0.76
O 1.39 -2.90 0.80
N -4.63 -1.23 -0.95
C -1.14 -0.71 -0.71
H -5.34 -1.90 -1.20
C -0.60 -3.40 -0.32
H -1.35 0.34 -0.88
S 3.39 1.74 2.87
N 3.66 3.26 2.28
SMILES: Cc1nsc(C(=O)Nc2cc(S(N)(=O)=O)ccc2O)n1